**Calculated conformers (gas phase, atoms numbered as in the SMILES, hydrogens last, ±0.004 eV)**

**COCNC(=S)NB(O)O**

| conformer | shape | ΔE (eV) |
| --- | --- | --- |
| 1 | C1-O2-C3-N4 -71°; O2-C3-N4-C5 108°; C3-N4-C5-S6 2°; N4-C5-N7-B8 1°; C5-N7-B8-O9 180°; hydrogen bond N4-H···O10 1.93 Å | 0.000 |
| 2 | C1-O2-C3-N4 -72°; O2-C3-N4-C5 107°; C3-N4-C5-S6 3°; N4-C5-N7-B8 1°; C5-N7-B8-O9 179°; hydrogen bond N4-H···O10 1.95 Å | 0.080 |
| 3 | C1-O2-C3-N4 169°; O2-C3-N4-C5 -88°; C3-N4-C5-S6 -7°; N4-C5-N7-B8 -2°; C5-N7-B8-O9 -179°; hydrogen bond N4-H···O10 1.93 Å | 0.085 |

**COCNC(=S)NC(C)(C)C**

| conformer | shape | ΔE (eV) |
| --- | --- | --- |
| 1 | C1-O2-C3-N4 -65°; O2-C3-N4-C5 -73°; C3-N4-C5-S6 -160°; N4-C5-N7-C8 -180°; C5-N7-C8-C9 179°; hydrogen bond N7-H···O2 2.08 Å | 0.000 |
| 2 | C1-O2-C3-N4 178°; O2-C3-N4-C5 -76°; C3-N4-C5-S6 -159°; N4-C5-N7-C8 -180°; C5-N7-C8-C9 61°; hydrogen bond N7-H···O2 2.09 Å | 0.088 |
| 3 | C1-O2-C3-N4 -72°; O2-C3-N4-C5 104°; C3-N4-C5-S6 10°; N4-C5-N7-C8 12°; C5-N7-C8-C9 57° | 0.113 |
| 4 | C1-O2-C3-N4 72°; O2-C3-N4-C5 -103°; C3-N4-C5-S6 -10°; N4-C5-N7-C8 175°; C5-N7-C8-C9 -178° | 0.124 |

**COCNC(=S)NC(N)=O**

| conformer | shape | ΔE (eV) |
| --- | --- | --- |
| 1 | C1-O2-C3-N4 72°; O2-C3-N4-C5 -108°; C3-N4-C5-S6 -2°; N4-C5-N7-C8 0°; C5-N7-C8-N9 -180°; hydrogen bond N4-H···O10 1.84 Å | 0.000 |
| 2 | C1-O2-C3-N4 -67°; O2-C3-N4-C5 -88°; C3-N4-C5-S6 -5°; N4-C5-N7-C8 -3°; C5-N7-C8-N9 -179°; hydrogen bond N4-H···O10 1.84 Å | 0.063 |
| 3 | C1-O2-C3-N4 -66°; O2-C3-N4-C5 -70°; C3-N4-C5-S6 -164°; N4-C5-N7-C8 -177°; C5-N7-C8-N9 7°; hydrogen bond N7-H···O2 2.07 Å | 0.072 |
| 4 | C1-O2-C3-N4 171°; O2-C3-N4-C5 -88°; C3-N4-C5-S6 -5°; N4-C5-N7-C8 -1°; C5-N7-C8-N9 -180°; hydrogen bond N4-H···O10 1.85 Å | 0.080 |
| 5 | C1-O2-C3-N4 179°; O2-C3-N4-C5 174°; C3-N4-C5-S6 0°; N4-C5-N7-C8 -1°; C5-N7-C8-N9 -179°; hydrogen bond N4-H···O10 1.88 Å | 0.103 |

**COCNC(=S)NCl**

| conformer | shape | ΔE (eV) |
| --- | --- | --- |
| 1 | C1-O2-C3-N4 -72°; O2-C3-N4-C5 109°; C3-N4-C5-S6 3°; N4-C5-N7-Cl8 27° | 0.000 |
| 2 | C1-O2-C3-N4 67°; O2-C3-N4-C5 85°; C3-N4-C5-S6 3°; N4-C5-N7-Cl8 -27° | 0.088 |
| 3 | C1-O2-C3-N4 67°; O2-C3-N4-C5 68°; C3-N4-C5-S6 168°; N4-C5-N7-Cl8 -171°; hydrogen bond N7-H···O2 2.07 Å | 0.156 |
| 4 | C1-O2-C3-N4 179°; O2-C3-N4-C5 -179°; C3-N4-C5-S6 0°; N4-C5-N7-Cl8 0° | 0.157 |
| 5 | C1-O2-C3-N4 -177°; O2-C3-N4-C5 70°; C3-N4-C5-S6 169°; N4-C5-N7-Cl8 -173°; hydrogen bond N7-H···O2 2.07 Å | 0.229 |